Tautomers, calculated (gas phase, 298.15 K, ±0.6 kcal/mol)

tautomer A: tautomer B; ΔH (A to B) (kcal/mol); ΔG (A to B) (kcal/mol); B at equilibrium (%)
CN(C)C1C(O)=NC(=O)C1=C(O)O: CN(C)C1C(=O)NC(=O)C1C(=O)O; -20.1; -21.4; >99
CN(C)C1=C(O)NC(=O)C1C(=O)O: CN(C)C1C(=O)NC(=O)C1C(=O)O; -19.3; -19.4; >99
CN(C)C1=C(O)N=C(O)C1C(=O)O: CN(C)C1C(=O)NC(=O)C1C(=O)O; -26.8; -27.7; >99
CN(C)c1c(O)[nH]c(O)c1C(=O)O: CN(C)C1C(=O)NC(=O)C1C(=O)O; -19.0; -19.3; >99
CC1CC(N(C)C)=C(O)O1: CC1CC(N(C)C)C(=O)O1; -22.5; -21.8; >99
COC(=O)c1[nH]c(=O)[nH]c1O: COC(=O)C1NC(=O)NC1=O; -8.0; -8.2; >99
COC(=O)c1[nH]c(O)nc1O: COC(=O)C1NC(=O)NC1=O; -15.0; -15.5; >99
COC(O)=C1NC(O)=NC1=O: COC(=O)C1NC(=O)NC1=O; -26.4; -26.5; >99
COC(=O)c1nc(O)[nH]c1O: COC(=O)C1NC(=O)NC1=O; -18.0; -18.7; >99
NC1(NO)CCC(OC(F)(F)F)c2nn[nH]c21: NC1(NO)CCC(OC(F)(F)F)c2[nH]nnc21; 0.3; 0.3; 37
NC1(NO)CCC(OC(F)(F)F)c2n[nH]nc21: NC1(NO)CCC(OC(F)(F)F)c2[nH]nnc21; 2.1; 2.2; 2